Torsional energies (computed, isolated molecules, the rest relaxed at each angle, atoms numbered as in the SMILES, hydrogens last, machine-learned potential, ±0.4 kJ/mol)

CC#CC[C@@H](Cl)c1cccs1:

C4-C5-C7-C8 angle (degrees): relative energy (kJ/mol)
- 0: 4
- 30: 6
- 60: 5
- 90: 2
- 120: 0
- 150: 2
- 180: 6
- 210: 5
- 240: 3
- 270: 3
- 300: 3
- 330: 3

C/[N+]([O-])=C/c1ccc(C(F)(F)F)cc1:

N2-C4-C5-C6 angle (degrees): relative energy (kJ/mol)
- 0: 5
- 30: 4
- 60: 19
- 90: 27
- 120: 19
- 150: 5
- 180: 5
- 210: 5
- 240: 19
- 270: 27
- 300: 19
- 330: 4

C/N=C(/C)C(F)F:

N2-C3-C5-F6 angle (degrees): relative energy (kJ/mol)
- 0: 11
- 30: 8
- 60: 0
- 90: 0
- 120: 1
- 150: 0
- 180: 0
- 210: 0
- 240: 1
- 270: 0
- 300: 0
- 330: 8